Calculated reaction energies (gas phase, 298.15 K, machine-learned potential, ±2 kJ/mol)

reaction	type	heat of reaction (kJ/mol)	ΔG (kJ/mol)
CC(O)=CS(C)(=O)=O + bromine, BrBr -> CC(O)(Br)C(Br)S(C)(=O)=O	addition of bromine to the C=C bond	-67	-16
COCC1C=C(N)C1 + hydrogen chloride, Cl -> COCC1CC(N)C1Cl	addition of hydrogen chloride to the C=C bond	-66	-21
CCCPS + chlorine, ClCl -> CC(Cl)CPS + hydrogen chloride, Cl	chlorination of a saturated carbon	-132	-127